# Interaction energies (computed, gas phase, molecules kept rigid in the shapes that they have in contact, zero with the same shapes far apart, ±0.4 kJ/mol)

## C#C/C=N/CF and furan (c1ccoc1), N···C

distance (Å),energy (kJ/mol)
2.92,-4.9
3.12,-12.4
3.32,-14.0
3.52,-13.1
3.72,-11.4
4.02,-8.6
4.32,-6.3
4.82,-3.8
5.32,-2.3
6.32,-0.9
7.32,-0.4
9.32,-0.1

## N#CCC(=N)O and acetic acid (CC(=O)O), N···H

distance (Å),energy (kJ/mol)
1.30,-13.9
1.50,-80.4
1.70,-93.8
1.90,-87.1
2.10,-74.1
2.40,-54.1
2.70,-38.4
3.20,-21.7
3.70,-12.8
4.70,-5.2
5.70,-2.4
7.70,-0.8

## NCC(=O)CO and dimethyl sulfide (CSC), C···S

distance (Å),energy (kJ/mol)
2.96,-14.3
3.16,-24.0
3.36,-26.3
3.56,-25.0
3.76,-22.2
4.06,-17.5
4.36,-13.3
4.86,-8.3
5.36,-5.2
6.36,-2.3
7.36,-1.2
9.36,-0.4

## C#CCCCN and OC=O, N···H

distance (Å),energy (kJ/mol)
1.32,-19.3
1.52,-55.6
1.72,-63.3
1.92,-59.2
2.12,-51.1
2.42,-38.2
2.72,-27.6
3.22,-16.0
3.72,-9.6
4.72,-3.9
5.72,-1.7
7.72,-0.5

## ClCCCl and dimethylamine (CNC), Cl···C

distance (Å),energy (kJ/mol)
3.45,-8.6
3.65,-17.9
3.85,-20.0
4.05,-18.8
4.25,-16.5
4.55,-12.6
4.85,-9.3
5.35,-5.5
5.85,-3.3
6.85,-1.4
7.85,-0.6
9.85,-0.2

## [SiH3]C1C=C1 and toluene (Cc1ccccc1), Si···C

distance (Å),energy (kJ/mol)
3.46,-10.5
3.66,-17.0
3.86,-18.4
4.06,-17.5
4.26,-15.6
4.56,-12.4
4.86,-9.6
5.36,-6.1
5.86,-3.9
6.86,-1.7
7.86,-0.8
9.86,-0.2